Geometry, calculated (gas phase, Å, at the energy minimum)

**CC(=O)N1CCCCS[C@@H]1[C@H](C)CN(C)[C@@]1(NN)[C@H](Cl)C[C@]1(S)Br, C15H28BrClN4OS2**

Rotational constants (GHz): 0.297, 0.101, 0.095

52
CC(=O)N1CCCCS[C@@H]1[C@H](C)CN(C)[C@@]1(NN)[C@H](Cl)C[C@]1(S)Br C15H28BrClN4OS2
C -1.206 -0.254 3.465
C -0.780 -1.131 2.311
O -1.457 -2.086 1.959
N 0.379 -0.800 1.658
C 1.344 0.137 2.213
C 2.303 -0.495 3.249
C 2.404 -2.015 3.164
C 3.093 -2.559 1.917
S 2.574 -1.796 0.357
C 0.783 -1.741 0.594
C 0.073 -1.393 -0.720
C 0.094 -2.548 -1.710
C 0.627 -0.113 -1.348
N -0.293 0.459 -2.325
C 0.287 0.686 -3.642
C -1.258 1.438 -1.914
N -2.377 1.238 -2.818
N -3.544 2.004 -2.548
C -1.620 1.519 -0.396
Cl -3.019 0.578 0.161
C -1.762 3.042 -0.496
C -0.883 2.979 -1.761
S 0.806 3.296 -1.225
Br -1.343 4.151 -3.246
H -1.381 0.768 3.130
H -0.454 -0.231 4.253
H -2.130 -0.662 3.858
H 0.797 0.961 2.666
H 1.914 0.551 1.387
H 3.292 -0.047 3.129
H 1.965 -0.240 4.256
H 2.957 -2.382 4.031
H 1.404 -2.447 3.239
H 2.951 -3.637 1.853
H 4.166 -2.365 1.958
H 0.448 -2.730 0.907
H -0.964 -1.210 -0.432
H -0.445 -2.266 -2.614
H -0.387 -3.431 -1.288
H 1.116 -2.811 -1.984
H 0.902 0.611 -0.579
H 1.554 -0.347 -1.876
H 0.597 -0.269 -4.067
H -0.459 1.132 -4.292
H 1.168 1.339 -3.619
H -2.563 0.242 -2.814
H -4.219 1.458 -2.029
H -3.940 2.279 -3.435
H -0.792 1.227 0.241
H -2.774 3.332 -0.751
H -1.371 3.626 0.334
H 1.422 2.956 -2.362

**CC(=O)N1CCCCS[C@@H]1[C@H](C)CN(C)[C@]1(NN)[C@@H](Cl)C[C@@]1(S)Br, C15H28BrClN4OS2**

Rotational constants (GHz): 0.344, 0.083, 0.078

52
CC(=O)N1CCCCS[C@@H]1[C@H](C)CN(C)[C@]1(NN)[C@@H](Cl)C[C@@]1(S)Br C15H28BrClN4OS2
C -1.143 -2.109 -2.648
C -0.262 -0.935 -2.286
O -0.594 0.202 -2.593
N 0.864 -1.190 -1.545
C 1.346 -2.552 -1.332
C 2.079 -3.130 -2.544
C 3.488 -2.595 -2.772
C 3.597 -1.076 -2.820
S 3.437 -0.302 -1.192
C 1.645 -0.034 -1.107
C 1.302 0.438 0.319
C 1.442 -0.651 1.374
C -0.119 1.004 0.299
N -0.560 1.466 1.601
C 0.188 2.606 2.099
C -1.969 1.395 1.888
N -2.289 0.603 3.075
N -1.374 0.718 4.153
C -2.939 0.929 0.768
Cl -3.295 -0.806 0.619
C -4.025 1.846 1.329
C -2.880 2.699 1.911
S -2.497 3.957 0.682
Br -3.233 3.505 3.648
H -1.630 -2.486 -1.748
H -0.603 -2.931 -3.111
H -1.903 -1.741 -3.329
H 0.495 -3.183 -1.079
H 2.003 -2.545 -0.467
H 1.479 -2.940 -3.437
H 2.132 -4.215 -2.427
H 3.861 -3.001 -3.716
H 4.153 -2.959 -1.985
H 4.583 -0.783 -3.177
H 2.860 -0.632 -3.492
H 1.393 0.767 -1.800
H 2.008 1.245 0.542
H 0.694 -1.431 1.220
H 2.432 -1.103 1.352
H 1.276 -0.237 2.367
H -0.776 0.196 -0.016
H -0.185 1.798 -0.458
H -0.361 3.099 2.899
H 0.395 3.339 1.310
H 1.150 2.286 2.509
H -2.301 -0.372 2.808
H -1.613 1.554 4.670
H -0.433 0.824 3.785
H -2.598 1.259 -0.207
H -4.576 1.362 2.128
H -4.689 2.332 0.619
H -1.459 4.511 1.313

**C=C[C@@H](O)S(C)(=O)=O, C4H8O3S**

Rotational constants (GHz): 2.829, 1.409, 1.253

16
C=C[C@@H](O)S(C)(=O)=O C4H8O3S
C 0.258 2.195 -0.697
C 0.216 0.938 -1.132
C 0.928 -0.184 -0.457
O 1.643 0.254 0.658
S -0.224 -1.484 0.059
C -1.398 -0.659 1.083
O -0.883 -1.988 -1.109
O 0.554 -2.361 0.893
H -0.270 2.975 -1.224
H 0.827 2.463 0.180
H -0.344 0.662 -2.016
H 1.555 -0.726 -1.176
H 2.007 -0.529 1.087
H -2.005 -1.447 1.521
H -2.002 0.005 0.474
H -0.862 -0.115 1.856